Bond lengths and angles of NN[C@@H]1OC[C@@H](O)[C@](F)(S)[C@H]1[N+](=O)[O-] (calculated, gas phase, atoms numbered as in the SMILES, hydrogens last)

bond     length (Å)
N1-N2    1.423
N2-C3    1.423
C3-O4    1.424
O4-C5    1.414
C5-C6    1.522
C6-O7    1.407
C6-C8    1.532
C8-F9    1.400
C8-S10   1.800
C8-C11   1.526
C11-N12  1.501
N12=O13  1.218
N12-O14  1.222
C11-C3   1.526

angle      value (degrees)
N1-N2-C3   111.3
N2-C3-O4   110.1
N2-C3-C11  109.8
O4-C3-C11  108.5
C3-O4-C5   112.7
O4-C5-C6   110.5
C5-C6-O7   111.2
C5-C6-C8   109.4
O7-C6-C8   110.8
C6-C8-F9   105.2
C6-C8-S10  112.8
C6-C8-C11  109.7
F9-C8-S10  109.8
F9-C8-C11  108.2